## Enthalpies of isomers, calculated (gas phase, 298.15 K)

### C16H20O4 (±0.9 kcal/mol)

isomer: enthalpy above the lowest of these (kcal/mol)
C[C@](OC(=O)c1ccccc1)(C(=O)O)C1CCCCC1: 0.0
O=C(O)[C@H]1CC[C@H]2CCC[C@]2(O[C@H]2Cc3ccoc32)C1: 70.5

### C5H8ClN (±0.3 kcal/mol)

C=C[C@H]1C[N@]1CCl: 0.0
Cl[C@H]1C[N@@]1C1CC1: 10.8